Distorted molecules, calculated positions (Å) and forces (eV/Å, ±0.009). Atoms in the order of the SMILES, hydrogens last

C#CC/C=C/[C@H](O)C(N)=O

Energy above the relaxed shape: 0.571 eV

19
positions, forces
C 0.079 1.904 3.239 -3.342 7.379 3.586
C 0.507 0.939 2.801 2.607 -6.023 -2.791
C 1.038 -0.256 2.185 0.534 0.222 -2.714
C 0.152 -0.702 0.953 -0.032 0.598 4.876
C 0.570 -0.694 -0.258 -0.970 -0.994 -3.591
C -0.375 -1.089 -1.416 2.064 0.793 -0.052
O 0.227 -2.061 -2.235 -0.067 -0.261 1.088
C -0.666 0.133 -2.298 -0.399 0.108 0.898
N -1.031 1.251 -1.634 0.056 0.024 0.920
O -0.625 0.046 -3.503 0.153 -0.054 -0.670
H -0.329 2.804 3.711 0.477 -1.008 -0.592
H 2.075 -0.034 1.790 -1.050 -0.321 0.498
H 1.107 -1.055 2.880 0.062 -0.712 0.666
H -0.854 -0.993 1.263 0.136 0.071 -0.422
H 1.564 -0.486 -0.557 0.850 0.366 -0.103
H -1.299 -1.423 -1.013 -0.966 -0.432 0.424
H 0.105 -1.729 -3.117 -0.083 0.220 -0.971
H -1.268 2.065 -2.167 -0.015 0.102 -0.019
H -0.970 1.309 -0.611 -0.012 -0.078 -1.031

O/C=C\[C@H](O)S

Energy above the relaxed shape: 1.715 eV

12
positions, forces
O -1.935 0.538 0.693 -1.664 -2.477 2.426
C -1.107 -0.487 1.172 1.784 3.188 -4.024
C 0.177 -0.570 0.667 -1.533 -2.641 4.912
C 0.868 0.469 -0.090 1.210 -7.513 -0.123
O 0.148 1.411 -0.547 -2.219 3.916 -0.709
S 1.453 -0.655 -1.635 -0.671 -0.047 -0.443
H -1.478 1.166 0.188 1.226 0.974 -0.943
H -1.622 -1.227 1.693 -0.579 -0.908 0.899
H 0.705 -1.473 1.243 -0.465 2.272 -1.911
H 1.839 0.590 0.248 1.857 1.221 0.950
H 0.679 1.656 -1.280 0.021 1.465 -1.571
H 0.201 -1.139 -2.007 1.032 0.550 0.536